**Computed conformers (gas phase, atoms numbered as in the SMILES, hydrogens last, from a machine-learned potential, ±0.1 kcal/mol)**

O=C([C@H]1C[C@H]2CSCN[C@H]2C1)C1(S)CCCC1:

| conformer | shape | energy above the lowest (kcal/mol) |
| --- | --- | --- |
| 1 | O1-C2-C3-C4 -52°; O1-C2-C12-S13 117°; C2-C12-S13-H30 -66° | 0.00 |
| 2 | O1-C2-C3-C4 -63°; O1-C2-C12-S13 -117°; C2-C12-S13-H30 67° | 0.01 |
| 3 | O1-C2-C3-C4 -57°; O1-C2-C12-S13 -116°; C2-C12-S13-H30 68° | 0.43 |
| 4 | O1-C2-C3-C4 -103°; O1-C2-C12-S13 -90°; C2-C12-S13-H30 57°; C4 on C5 axial; C11 on C10 equatorial | 0.67 |
| 5 | O1-C2-C3-C4 -130°; O1-C2-C12-S13 -47°; C2-C12-S13-H30 46°; C4 on C5 axial; C11 on C10 equatorial | 1.48 |

O=C([C@H]1C[C@@H]2CSCN[C@H]2C1)C1(S)CCCC1:

| conformer | shape | energy above the lowest (kcal/mol) |
| --- | --- | --- |
| 1 | O1-C2-C3-C4 -66°; O1-C2-C12-S13 -111°; C2-C12-S13-H30 63°; C4 on C5 equatorial; C11 on C10 equatorial | 0.00 |
| 2 | O1-C2-C3-C4 -58°; O1-C2-C12-S13 115°; C2-C12-S13-H30 -69°; C4 on C5 equatorial; C11 on C10 equatorial | 0.11 |
| 3 | O1-C2-C3-C4 -45°; O1-C2-C12-S13 110°; C2-C12-S13-H30 79°; C4 on C5 equatorial; C11 on C10 equatorial | 1.20 |
| 4 | O1-C2-C3-C4 -54°; O1-C2-C12-S13 -113°; C2-C12-S13-H30 -77°; C4 on C5 equatorial; C11 on C10 equatorial | 1.47 |
| 5 | O1-C2-C3-C4 -41°; O1-C2-C12-S13 -131°; C2-C12-S13-H30 -176°; C4 on C5 equatorial; C11 on C10 equatorial | 1.99 |

O=C([C@H]1C[C@@H]2CSCN[C@@H]2C1)C1(S)CCCC1:

| conformer | shape | energy above the lowest (kcal/mol) |
| --- | --- | --- |
| 1 | O1-C2-C3-C4 -65°; O1-C2-C12-S13 -112°; C2-C12-S13-H30 69°; C4 on C5 axial; C11 on C10 equatorial | 0.00 |
| 2 | O1-C2-C3-C4 -56°; O1-C2-C12-S13 -114°; C2-C12-S13-H30 -77°; C4 on C5 axial; C11 on C10 equatorial | 0.05 |
| 3 | O1-C2-C3-C4 -41°; O1-C2-C12-S13 111°; C2-C12-S13-H30 -66°; C4 on C5 axial; C11 on C10 equatorial | 0.68 |
| 4 | O1-C2-C3-C4 -79°; O1-C2-C12-S13 23°; C2-C12-S13-H30 -38°; C4 on C5 axial; C11 on C10 equatorial | 1.34 |
| 5 | O1-C2-C3-C4 -101°; O1-C2-C12-S13 -178°; C2-C12-S13-H30 71°; C4 on C5 axial; C11 on C10 equatorial | 1.34 |

CC(C)[C@H]1C[C@H](Cc2ccccc2)CO1:

| conformer | shape | energy above the lowest (kcal/mol) |
| --- | --- | --- |
| 1 | C1-C2-C4-C5 61°; C5-C6-C7-C8 64°; C6-C7-C8-C9 -105° | 0.00 |
| 2 | C1-C2-C4-C5 -177°; C5-C6-C7-C8 -178°; C6-C7-C8-C9 -76° | 0.01 |
| 3 | C1-C2-C4-C5 -174°; C5-C6-C7-C8 179°; C6-C7-C8-C9 -75° | 0.15 |
| 4 | C1-C2-C4-C5 71°; C5-C6-C7-C8 63°; C6-C7-C8-C9 -103° | 0.41 |
| 5 | C1-C2-C4-C5 180°; C5-C6-C7-C8 64°; C6-C7-C8-C9 75° | 0.44 |

CC(C)[C@H]1C[C@@H](Cc2ccccc2)CO1:

| conformer | shape | energy above the lowest (kcal/mol) |
| --- | --- | --- |
| 1 | C1-C2-C4-C5 -176°; C5-C6-C7-C8 -65°; C6-C7-C8-C9 -77° | 0.00 |
| 2 | C1-C2-C4-C5 -176°; C5-C6-C7-C8 179°; C6-C7-C8-C9 -100° | 0.17 |
| 3 | C1-C2-C4-C5 65°; C5-C6-C7-C8 -64°; C6-C7-C8-C9 100° | 0.57 |
| 4 | C1-C2-C4-C5 65°; C5-C6-C7-C8 179°; C6-C7-C8-C9 73° | 0.75 |

C=CC[C@H](Br)C(F)F:

| conformer | shape | energy above the lowest (kcal/mol) |
| --- | --- | --- |
| 1 | C1-C2-C3-C4 113°; C2-C3-C4-Br5 63°; C3-C4-C6-F7 -56° | 0.00 |
| 2 | C1-C2-C3-C4 -116°; C2-C3-C4-Br5 -67°; C3-C4-C6-F7 51° | 0.00 |
| 3 | C1-C2-C3-C4 119°; C2-C3-C4-Br5 -69°; C3-C4-C6-F7 51° | 0.20 |
| 4 | C1-C2-C3-C4 -110°; C2-C3-C4-Br5 70°; C3-C4-C6-F7 -52° | 0.83 |
| 5 | C1-C2-C3-C4 -2°; C2-C3-C4-Br5 -73°; C3-C4-C6-F7 51° | 0.92 |